**Geometry, computed (isolated molecules, Å, at the energy minimum)**

17
C6H10O
H -0.0309 -3.0122 1.4999
H 0.9732 -1.5658 1.3678
C -0.0100 2.8967 0.1030
H 0.9860 3.1927 -0.2279
H -1.3180 -1.0707 0.6104
H 1.1247 -2.8621 0.1746
H 0.2295 -1.1658 -2.0070
C -0.0602 1.4016 0.2908
H -0.7102 3.1992 -0.6761
C 0.2300 0.5936 -0.9174
O -0.3162 0.9063 1.3726
H 0.6677 1.1278 -1.7520
H -0.2520 3.3943 1.0362
C 0.4215 -2.3119 0.7997
C -0.6544 -1.6275 -0.0457
H -1.2399 -2.3833 -0.5708
C -0.0408 -0.7130 -1.0583

Structure: CC/C=C\C(C)=O

23
C7H12O3S
H 3.8555 1.2246 -0.1146
C 2.6194 -0.5378 -0.0479
H -4.1131 0.6564 0.5813
H -2.8013 -1.3124 -0.1024
C -1.7894 -0.9206 -0.0155
O 2.1654 1.6781 0.8874
H 3.0743 -0.8611 0.8898
C 2.7951 0.9826 -0.1648
H -3.3572 2.2307 0.9476
H -2.8711 0.7875 1.8767
H 2.4164 1.3145 -1.1356
H 1.0287 -1.8776 -1.9074
H 0.6129 -0.4769 0.7923
S -1.9023 0.8781 -0.2948
O -1.5182 -2.1484 -2.0135
C -0.9500 -1.5875 -1.0949
O -0.6893 1.5128 0.2855
H 3.1340 -1.0285 -0.8755
H 1.2202 1.7270 0.6976
C -3.2032 1.1556 0.9080
C 1.1686 -0.8646 -0.0509
C 0.5115 -1.4768 -1.0443
H -1.4069 -1.0558 0.9959

Structure: C[S@@](=O)CC(=O)/C=C/CCO